Bond dissociation enthalpy by substituent, calculated (gas phase, 298.15 K, machine-learned potential, ±0.02 eV):

{"substituent": "amino", "molecule": "[N-]=[N+]=NC(=O)CC(=O)OCN", "product": "[N-]=[N+]=NC(=O)[CH]C(=O)OCN + [H]", "bond_dissociation_enthalpy_ev": 4.143}
{"substituent": "H", "molecule": "COC(=O)CC(=O)N=[N+]=[N-]", "product": "COC(=O)[CH]C(=O)N=[N+]=[N-] + [H]", "bond_dissociation_enthalpy_ev": 4.155}
{"substituent": "formyl", "molecule": "[N-]=[N+]=NC(=O)CC(=O)OCC=O", "product": "[N-]=[N+]=NC(=O)[CH]C(=O)OCC=O + [H]", "bond_dissociation_enthalpy_ev": 4.166}
{"substituent": "acetyl", "molecule": "CC(=O)COC(=O)CC(=O)N=[N+]=[N-]", "product": "CC(=O)COC(=O)[CH]C(=O)N=[N+]=[N-] + [H]", "bond_dissociation_enthalpy_ev": 4.167}
{"substituent": "carboxy", "molecule": "[N-]=[N+]=NC(=O)CC(=O)OCC(=O)O", "product": "[N-]=[N+]=NC(=O)[CH]C(=O)OCC(=O)O + [H]", "bond_dissociation_enthalpy_ev": 4.169}
{"substituent": "trifluoromethyl", "molecule": "[N-]=[N+]=NC(=O)CC(=O)OCC(F)(F)F", "product": "[N-]=[N+]=NC(=O)[CH]C(=O)OCC(F)(F)F + [H]", "bond_dissociation_enthalpy_ev": 4.182}
{"substituent": "benzyl", "molecule": "[N-]=[N+]=NC(=O)CC(=O)OCCc1ccccc1", "product": "[N-]=[N+]=NC(=O)[CH]C(=O)OCCc1ccccc1 + [H]", "bond_dissociation_enthalpy_ev": 4.229}